Calculated tautomers (gas phase, 298.15 K, from a machine-learned potential, ±0.6 kcal/mol)

tautomer A: tautomer B; ΔH (A to B) (kcal/mol); ΔG (A to B) (kcal/mol); B at equilibrium (%)
NC(=O)COC(=O)C(O)C(F)(F)F: N=C(O)COC(=O)C(O)C(F)(F)F; 12.5; 13.0; <1
NC(=O)COC(=O)C(O)C(F)(F)F: NC(O)=COC(O)=C(O)C(F)(F)F; 49.5; 49.6; <1
NC(=O)COC(=O)C(O)C(F)(F)F: NC(O)=COC(O)C(=O)C(F)(F)F; 44.4; 44.3; <1
NC(=O)COC(=O)C(O)C(F)(F)F: NC(=O)COC(O)=C(O)C(F)(F)F; 24.8; 25.1; <1
CC(=O)NC1CC(=O)N(C#N)C1: CC(O)=NC1CC(=O)N(C#N)C1; 11.9; 12.2; <1
CC(=O)NC1CC(=O)N(C#N)C1: C=C(O)NC1C=C(O)N(C#N)C1; 46.5; 47.3; <1
CC(=O)NC1CC(=O)N(C#N)C1: C=C(O)NC1CC(=O)N(C#N)C1; 24.9; 25.9; <1
CC(=O)NC1CC(=O)N(C#N)C1: CC(O)=NC1C=C(O)N(C#N)C1; 35.3; 35.4; <1